**Calculated bond dissociation enthalpies (isolated molecules, 298.15 K, ±2 kJ/mol)**

**C=CCC=NCC(C)C**

bond: radicals formed | bond dissociation enthalpy (kJ/mol)
- C-H: [CH]=CCC=NCC(C)C + hydrogen atom, [H] | 467
- C-H: C=[C]CC=NCC(C)C + hydrogen atom, [H] | 454
- C-H: [CH2]C(C)CN=CCC=C + hydrogen atom, [H] | 428
- C-H: C=CCC=NC[C](C)C + hydrogen atom, [H] | 411
- C-H: C=CC[C]=NCC(C)C + hydrogen atom, [H] | 408
- C-C: C=CCC=NC[CH]C + methyl radical, [CH3] | 376
- C-C: vinyl radical, [CH]=C + [CH2]C=NCC(C)C | 373
- C-H: C=CCC=N[CH]C(C)C + hydrogen atom, [H] | 364
- C-H: C=C[CH]C=NCC(C)C + hydrogen atom, [H] | 326
- C-C: [CH2]N=CCC=C + isopropyl radical, C[CH]C | 323
- C-N: C=CCC=[N] + [CH2]C(C)C | 319
- C-C: allyl radical, [CH2]C=C + [CH]=NCC(C)C | 315

**O=C(C[SiH3])C(=O)CBr**

- C-H: O=C([CH][SiH3])C(=O)CBr + hydrogen atom, [H] | 395
- Si-H: O=C(C[SiH2])C(=O)CBr + hydrogen atom, [H] | 386
- C-H: O=C([CH]Br)C(=O)C[SiH3] + hydrogen atom, [H] | 376
- C-C: O=[C]C(=O)CBr + [CH2][SiH3] | 347
- C-Si: [CH2]C(=O)C(=O)CBr + [SiH3] | 342
- C-C: O=[C]C(=O)C[SiH3] + [CH2]Br | 340
- C-C: O=[C]C[SiH3] + O=[C]CBr | 305
- C-Br: [CH2]C(=O)C(=O)C[SiH3] + bromine atom, [Br] | 254

**NCCC=CCc1ccccc1**

- C-H: NCCC=CCc1cc[c]cc1 + hydrogen atom, [H] | 472
- C-H: NCCC=CCc1[c]cccc1 + hydrogen atom, [H] | 471
- C-H: NCCC=CCc1c[c]ccc1 + hydrogen atom, [H] | 471
- C-H: NCCC=[C]Cc1ccccc1 + hydrogen atom, [H] | 455
- C-H: NCC[C]=CCc1ccccc1 + hydrogen atom, [H] | 452
- C-C: [CH2]CN + [CH]=CCc1ccccc1 | 428
- N-H: [NH]CCC=CCc1ccccc1 + hydrogen atom, [H] | 420
- C-H: N[CH]CC=CCc1ccccc1 + hydrogen atom, [H] | 383
- C-C: [CH]=CCCN + benzyl radical, [CH2]c1ccccc1 | 373
- C-C: [CH2]C=CCCN + phenyl radical, [c]1ccccc1 | 370
- C-H: NC[CH]C=CCc1ccccc1 + hydrogen atom, [H] | 364
- C-N: amino radical, [NH2] + [CH2]CC=CCc1ccccc1 | 363
- C-H: NCCC=C[CH]c1ccccc1 + hydrogen atom, [H] | 342
- C-C: [CH2]N + [CH2]C=CCc1ccccc1 | 287

**C#CC1COC(c2ccccc2)C1**

- C-H: [C]#CC1COC(c2ccccc2)C1 + hydrogen atom, [H] | 558
- C-C: [C]#C + [CH]1COC(c2ccccc2)C1 | 514
- C-H: C#CC1COC(c2cc[c]cc2)C1 + hydrogen atom, [H] | 473
- C-H: C#CC1COC(c2c[c]ccc2)C1 + hydrogen atom, [H] | 471
- C-H: C#CC1COC(c2[c]cccc2)C1 + hydrogen atom, [H] | 470
- C-H: C#CC1[CH]C(c2ccccc2)OC1 + hydrogen atom, [H] | 417
- C-C: C#CC1C[CH]OC1 + phenyl radical, [c]1ccccc1 | 411
- C-H: C#CC1[CH]OC(c2ccccc2)C1 + hydrogen atom, [H] | 395
- C-H: C#C[C]1COC(c2ccccc2)C1 + hydrogen atom, [H] | 361
- C-H: C#CC1CO[C](c2ccccc2)C1 + hydrogen atom, [H] | 339

**COCC(=O)C=CC(O)c1ccc(C)cc1**

- C-H: COCC(=O)C=CC(O)c1[c]cc(C)cc1 + hydrogen atom, [H] | 471
- C-H: COCC(=O)C=CC(O)c1c[c]c(C)cc1 + hydrogen atom, [H] | 471
- C-H: COCC(=O)[C]=CC(O)c1ccc(C)cc1 + hydrogen atom, [H] | 454
- C-H: COCC(=O)C=[C]C(O)c1ccc(C)cc1 + hydrogen atom, [H] | 449
- O-H: COCC(=O)C=CC([O])c1ccc(C)cc1 + hydrogen atom, [H] | 448
- C-C: COCC(=O)C=CC(O)c1cc[c]cc1 + methyl radical, [CH3] | 433
- C-H: [CH2]OCC(=O)C=CC(O)c1ccc(C)cc1 + hydrogen atom, [H] | 405
- C-C: COC[C]=O + [CH]=CC(O)c1ccc(C)cc1 | 404
- C-H: [CH2]c1ccc(C(O)C=CC(=O)COC)cc1 + hydrogen atom, [H] | 377
- C-C: [CH]=CC(=O)COC + Cc1ccc([CH]O)cc1 | 362
- C-H: CO[CH]C(=O)C=CC(O)c1ccc(C)cc1 + hydrogen atom, [H] | 348
- C-O: methyl radical, [CH3] + Cc1ccc(C(O)C=CC(=O)C[O])cc1 | 347
- C-O: methoxy radical, C[O] + [CH2]C(=O)C=CC(O)c1ccc(C)cc1 | 328
- C-C: [CH2]OC + Cc1ccc(C(O)C=C[C]=O)cc1 | 327
- C-O: COCC(=O)C=C[CH]c1ccc(C)cc1 + hydroxyl radical, [OH] | 305
- C-C: COCC(=O)C=C[CH]O + Cc1cc[c]cc1 | 296
- C-H: COCC(=O)C=C[C](O)c1ccc(C)cc1 + hydrogen atom, [H] | 258

**CS(=O)(=O)c1ccc(C2CC2)cn1**

- C-H: CS(=O)(=O)c1[c]cc(C2CC2)cn1 + hydrogen atom, [H] | 484
- C-C: CS(=O)(=O)c1cc[c]cn1 + [CH]1CC1 | 480
- C-H: CS(=O)(=O)c1c[c]c(C2CC2)cn1 + hydrogen atom, [H] | 468
- C-H: CS(=O)(=O)c1ccc(C2[CH]C2)cn1 + hydrogen atom, [H] | 455
- C-H: CS(=O)(=O)c1ccc(C2CC2)[c]n1 + hydrogen atom, [H] | 454
- C-H: [CH2]S(=O)(=O)c1ccc(C2CC2)cn1 + hydrogen atom, [H] | 438
- C-H: CS(=O)(=O)c1ccc([C]2CC2)cn1 + hydrogen atom, [H] | 409
- C-S: C[S](=O)=O + [c]1ccc(C2CC2)cn1 | 325
- C-S: methyl radical, [CH3] + O=[S](=O)c1ccc(C2CC2)cn1 | 305